Computed bond dissociation enthalpies (isolated molecules, 298.15 K, from a machine-learned potential, ±0.7 kcal/mol):

O=S(=O)(Nc1ccc(OCC2CCCCS2)cc1)c1ccncn1

bond	radicals formed	bond dissociation enthalpy (kcal/mol)
N-S	O=[S](=O)c1ccncn1 + [NH]c1ccc(OCC2CCCCS2)cc1	63.1
C-O	[O]c1ccc(NS(=O)(=O)c2ccncn2)cc1 + [CH2]C1CCCCS1	65.8
C-S	O=[S](=O)Nc1ccc(OCC2CCCCS2)cc1 + [c]1ccncn1	77.2
C-C	[CH2]Oc1ccc(NS(=O)(=O)c2ccncn2)cc1 + [CH]1CCCCS1	81.8
N-H	O=S(=O)([N]c1ccc(OCC2CCCCS2)cc1)c1ccncn1 + hydrogen atom, [H]	90.2
C-H	O=S(=O)(Nc1ccc(OC[C]2CCCCS2)cc1)c1ccncn1 + hydrogen atom, [H]	92.9
C-H	O=S(=O)(Nc1ccc(OCC2CCC[CH]S2)cc1)c1ccncn1 + hydrogen atom, [H]	93.5
C-H	O=S(=O)(Nc1ccc(O[CH]C2CCCCS2)cc1)c1ccncn1 + hydrogen atom, [H]	97.1
C-H	O=S(=O)(Nc1ccc(OCC2CC[CH]CS2)cc1)c1ccncn1 + hydrogen atom, [H]	98.5
C-H	O=S(=O)(Nc1ccc(OCC2[CH]CCCS2)cc1)c1ccncn1 + hydrogen atom, [H]	98.8
C-H	O=S(=O)(Nc1ccc(OCC2C[CH]CCS2)cc1)c1ccncn1 + hydrogen atom, [H]	99.2
C-O	O=S(=O)(Nc1cc[c]cc1)c1ccncn1 + [O]CC1CCCCS1	102.1
C-H	O=S(=O)(Nc1ccc(OCC2CCCCS2)cc1)c1c[c]ncn1 + hydrogen atom, [H]	107.3
C-N	[NH]S(=O)(=O)c1ccncn1 + [c]1ccc(OCC2CCCCS2)cc1	107.8
C-H	O=S(=O)(Nc1ccc(OCC2CCCCS2)cc1)c1ccn[c]n1 + hydrogen atom, [H]	109.6
C-H	O=S(=O)(Nc1c[c]c(OCC2CCCCS2)cc1)c1ccncn1 + hydrogen atom, [H]	113.1
C-H	O=S(=O)(Nc1[c]cc(OCC2CCCCS2)cc1)c1ccncn1 + hydrogen atom, [H]	113.8
C-H	O=S(=O)(Nc1ccc(OCC2CCCCS2)cc1)c1[c]cncn1 + hydrogen atom, [H]	116.6

O=S(=O)(Nc1ccc2[nH]cnc2c1)c1ccccc1

bond	radicals formed	bond dissociation enthalpy (kcal/mol)
N-S	O=[S](=O)c1ccccc1 + [NH]c1ccc2[nH]cnc2c1	61.7
C-S	O=[S](=O)Nc1ccc2[nH]cnc2c1 + phenyl radical, [c]1ccccc1	85.5
N-H	O=S(=O)([N]c1ccc2[nH]cnc2c1)c1ccccc1 + hydrogen atom, [H]	90.3
N-H	O=S(=O)(Nc1ccc2c(c1)N=C[N]2)c1ccccc1 + hydrogen atom, [H]	97.7
C-N	[NH]S(=O)(=O)c1ccccc1 + [c]1ccc2[nH]cnc2c1	105.0
C-H	O=S(=O)(Nc1ccc2[nH]cnc2c1)c1cc[c]cc1 + hydrogen atom, [H]	113.0
C-H	O=S(=O)(Nc1ccc2[nH]cnc2c1)c1c[c]ccc1 + hydrogen atom, [H]	113.1
C-H	O=S(=O)(Nc1c[c]c2[nH]cnc2c1)c1ccccc1 + hydrogen atom, [H]	113.7
C-H	O=S(=O)(Nc1ccc2[nH]cnc2c1)c1[c]cccc1 + hydrogen atom, [H]	114.4
C-H	O=S(=O)(Nc1[c]cc2[nH]cnc2c1)c1ccccc1 + hydrogen atom, [H]	114.7
C-H	O=S(=O)(Nc1[c]c2nc[nH]c2cc1)c1ccccc1 + hydrogen atom, [H]	115.6
C-H	O=S(=O)(Nc1ccc2[nH][c]nc2c1)c1ccccc1 + hydrogen atom, [H]	116.0